# Bond dissociation enthalpy by substituent (computed, isolated molecules, 298.15 K, machine-learned potential, ±1.9 kJ/mol)

substituent: molecule; product; bond dissociation enthalpy (kJ/mol)
- fluoro: NC(=O)CCCF; NC(=O)C[CH]CF + [H]; 417
- 4-methoxyphenyl: COc1ccc(CCCC(N)=O)cc1; COc1ccc(C[CH]CC(N)=O)cc1 + [H]; 413
- methyl: CCCCC(N)=O; CC[CH]CC(N)=O + [H]; 419
- methoxycarbonyl: COC(=O)CCCC(N)=O; COC(=O)C[CH]CC(N)=O + [H]; 416
- hydroxymethyl: NC(=O)CCCCO; NC(=O)C[CH]CCO + [H]; 413
- cyclopropyl: NC(=O)CCCC1CC1; NC(=O)C[CH]CC1CC1 + [H]; 417
- 2-furyl: NC(=O)CCCc1ccco1; NC(=O)C[CH]Cc1ccco1 + [H]; 417
- cyano: N#CCCCC(N)=O; N#CC[CH]CC(N)=O + [H]; 424
- tert-butyl: CC(C)(C)CCCC(N)=O; CC(C)(C)C[CH]CC(N)=O + [H]; 411
- phenyl: NC(=O)CCCc1ccccc1; NC(=O)C[CH]Cc1ccccc1 + [H]; 414
- acetamido: CC(=O)NCCCC(N)=O; CC(=O)NC[CH]CC(N)=O + [H]; 414
- chloromethyl: NC(=O)CCCCCl; NC(=O)C[CH]CCCl + [H]; 415
- fluoromethyl: NC(=O)CCCCF; NC(=O)C[CH]CCF + [H]; 415
- methylperoxy: COOCCCC(N)=O; COOC[CH]CC(N)=O + [H]; 416
- isopropenyl: C=C(C)CCCC(N)=O; C=C(C)C[CH]CC(N)=O + [H]; 414
- formyl: NC(=O)CCCC=O; NC(=O)C[CH]CC=O + [H]; 410
- isopropyl: CC(C)CCCC(N)=O; CC(C)C[CH]CC(N)=O + [H]; 413
- methylthio: CSCCCC(N)=O; CSC[CH]CC(N)=O + [H]; 412
- acetoxy: CC(=O)OCCCC(N)=O; CC(=O)OC[CH]CC(N)=O + [H]; 416
- dimethylphosphoryl: CP(C)(=O)CCCC(N)=O; CP(C)(=O)C[CH]CC(N)=O + [H]; 406

- fluoro: C#CCOC(=O)CF; C#C[CH2] + [O]C(=O)CF; 319
- bromo: C#CCOC(=O)CBr; C#C[CH2] + [O]C(=O)CBr; 313
- hydroxymethyl: C#CCOC(=O)CCO; C#C[CH2] + [O]C(=O)CCO; 319
- methoxycarbonyl: C#CCOC(=O)CC(=O)OC; C#C[CH2] + COC(=O)CC([O])=O; 317
- phenyl: C#CCOC(=O)Cc1ccccc1; C#C[CH2] + [O]C(=O)Cc1ccccc1; 312
- acetamido: C#CCOC(=O)CNC(C)=O; C#C[CH2] + CC(=O)NCC([O])=O; 320
- 4-aminophenyl: C#CCOC(=O)Cc1ccc(N)cc1; C#C[CH2] + Nc1ccc(CC([O])=O)cc1; 310
- formyl: C#CCOC(=O)CC=O; C#C[CH2] + [O]C(=O)CC=O; 318
- methyl: C#CCOC(=O)CC; C#C[CH2] + CCC([O])=O; 312
- methylsulfonyl: C#CCOC(=O)CS(C)(=O)=O; C#C[CH2] + CS(=O)(=O)CC([O])=O; 323
- methylthio: C#CCOC(=O)CSC; C#C[CH2] + CSCC([O])=O; 300
- carboxy: C#CCOC(=O)CC(=O)O; C#C[CH2] + [O]C(=O)CC(=O)O; 319
- oxiranyl: C#CCOC(=O)CC1CO1; C#C[CH2] + [O]C(=O)CC1CO1; 315
- methoxy: C#CCOC(=O)COC; C#C[CH2] + COCC([O])=O; 316
- isopropyl: C#CCOC(=O)CC(C)C; C#C[CH2] + CC(C)CC([O])=O; 311
- ethynyl: C#CCOC(=O)CC#C; C#C[CH2] + C#CCC([O])=O; 313
- cyclobutyl: C#CCOC(=O)CC1CCC1; C#C[CH2] + [O]C(=O)CC1CCC1; 312
- cyano: C#CCOC(=O)CC#N; C#C[CH2] + N#CCC([O])=O; 320
- hydroxy: C#CCOC(=O)CO; C#C[CH2] + [O]C(=O)CO; 324
- mercapto: C#CCOC(=O)CS; C#C[CH2] + [O]C(=O)CS; 312

- acetamido: CC(=O)NC(C)CF; CC(=O)N[CH]CF + [CH3]; 352
- dimethylamino: CC(CF)N(C)C; [CH3] + CN(C)[CH]CF; 327
- chloro: CC(Cl)CF; [CH3] + FC[CH]Cl; 376
- tert-butyl: CC(CF)C(C)(C)C; [CH3] + CC(C)(C)[CH]CF; 364
- fluoro: CC(F)CF; [CH3] + F[CH]CF; 386
- formyl: CC(C=O)CF; [CH3] + O=C[CH]CF; 342
- acetyl: CC(=O)C(C)CF; CC(=O)[CH]CF + [CH3]; 344
- aminomethyl: CC(CN)CF; [CH3] + NC[CH]CF; 375
- vinyl: C=CC(C)CF; C=C[CH]CF + [CH3]; 316
- acetoxy: CC(=O)OC(C)CF; CC(=O)O[CH]CF + [CH3]; 375
- amino: CC(N)CF; [CH3] + N[CH]CF; 345
- carbamoyl: CC(CF)C(N)=O; [CH3] + NC(=O)[CH]CF; 359
- methyl: CC(C)CF; [CH3] + C[CH]CF; 372
- mercapto: CC(S)CF; [CH3] + FC[CH]S; 354
- benzyl: CC(CF)Cc1ccccc1; [CH3] + FC[CH]Cc1ccccc1; 377
- hydroxy: CC(O)CF; [CH3] + O[CH]CF; 367
- azido: CC(CF)N=[N+]=[N-]; [CH3] + [N-]=[N+]=N[CH]CF; 345
- trifluoromethyl: CC(CF)C(F)(F)F; [CH3] + FC[CH]C(F)(F)F; 390
- methoxy: COC(C)CF; CO[CH]CF + [CH3]; 355
- cyclopropyl: CC(CF)C1CC1; [CH3] + FC[CH]C1CC1; 365